Computed positions (Å), a relaxed molecule. Atoms in the order of the SMILES, hydrogens last

NCNC(=O)[C@H](N)CF

{"atoms": ["N", "C", "N", "C", "O", "C", "N", "C", "F", "H", "H", "H", "H", "H", "H", "H", "H", "H", "H"],
 "positions": [[1.146, -2.309, 1.891], [-0.144, -1.688, 1.712], [-0.143, -0.408, 1.018], [0.155, -0.342, -0.291], [0.418, -1.321, -0.976], [0.188, 1.065, -0.894], [-0.331, 2.067, 0.029], [-0.515, 1.048, -2.236], [-1.884, 0.945, -2.012], [1.772, -1.698, 2.396], [1.553, -2.492, 0.983], [-0.605, -1.524, 2.683], [-0.767, -2.373, 1.142], [-0.274, 0.468, 1.495], [1.244, 1.272, -1.08], [-1.333, 2.146, -0.09], [0.066, 2.974, -0.168], [-0.345, 1.979, -2.776], [-0.202, 0.191, -2.826]]}